**Vibrations, computed (gas phase, harmonic)**

CC(=O)C(=O)/C=C/[C@@H](O)C=O, C7H8O4

Vibrational wavenumbers, cm⁻¹: 31, 35, 73, 96, 123, 141, 191, 228, 258, 309, 338, 387, 423, 438, 532, 586, 629, 693, 730, 830, 858, 890, 940, 996, 1016, 1032, 1038, 1089, 1197, 1242, 1250, 1310, 1336, 1352, 1393, 1404, 1428, 1467, 1472, 1681, 1737, 1770, 1779, 2957, 2988, 3058, 3130, 3154, 3175, 3235, 3720
Zero-point energy: 88.9 kcal/mol
Entropy at 298.15 K (vibrations below 60 cm^-1 counted as 60): 454.8 J/(mol K)
Rotational constants (GHz): 2.650, 0.459, 0.422

CC(=O)C(=O)/C=C/[C@@H](O)P(C)C, C8H13O3P

Vibrational wavenumbers, cm⁻¹: 24, 34, 47, 68, 106, 122, 144, 156, 178, 202, 235, 242, 261, 280, 333, 339, 362, 390, 418, 532, 590, 634, 666, 694, 726, 738, 826, 865, 868, 902, 915, 939, 968, 980, 1025, 1038, 1089, 1145, 1194, 1238, 1279, 1314, 1321, 1334, 1353, 1398, 1405, 1464, 1466, 1468, 1472, 1478, 1481, 1667, 1729, 1769, 2982, 3033, 3036, 3057, 3123, 3126, 3126, 3129, 3130, 3165, 3174, 3236, 3813
Zero-point energy: 124.4 kcal/mol
Entropy at 298.15 K (vibrations below 60 cm^-1 counted as 60): 518.3 J/(mol K)
Rotational constants (GHz): 1.567, 0.365, 0.339